**Geometry (computed, gas phase, Å, at the energy minimum)**

20
C7H9N3O
H -1.71 -1.05 -1.30
C -1.19 2.01 -0.73
C -0.23 -0.14 -0.05
H 1.15 1.49 1.39
H -2.08 1.79 -0.16
H 1.18 0.71 -2.36
C 1.09 1.43 -1.55
N -1.06 -2.33 0.20
H -1.16 2.94 -1.27
C -0.16 1.16 -0.76
C -1.05 -1.15 -0.45
H 1.08 2.44 -1.97
N 0.57 -1.60 1.74
N 1.37 0.53 1.61
C -0.22 -2.62 1.29
C 0.56 -0.44 1.12
O -0.25 -3.74 1.77
H 1.98 1.32 -0.92
H -1.64 -3.09 -0.10
H 1.77 0.35 2.51
SMILES: C=C(C)c1c[nH]c(=O)nc1N